# Reaction thermochemistry (calculated, isolated molecules, 298.15 K, ±0.02 eV)

| reaction | type | ΔH (eV) | Gibbs energy of reaction (eV) |
| --- | --- | --- | --- |
| CC[SiH2]OCC=O + ClCl → O=CCO[SiH2]CCCl + Cl | chlorination of a saturated carbon | -1.280 | -1.245 |
| CC[SiH2]OCC=O + CN → CC[SiH2]OCC=NC + O | imine formation with methylamine | -0.186 | -0.148 |
| CC[SiH2]OCC=O + [H][H] → CC[SiH2]OCCO | hydrogenation of the C=O bond | -0.869 | -0.505 |
| CC[SiH2]OCC=O + NO → CC[SiH2]OCC=NO + O | oxime formation | -0.550 | -0.494 |